Calculated conformers (gas phase, atoms numbered as in the SMILES, hydrogens last, ±0.1 kcal/mol):

CS(=O)(=O)[C@@H]1C[C@H](C(F)(F)F)CCC1=O:

| conformer | shape | energy above the lowest (kcal/mol) |
| --- | --- | --- |
| 1 | C1-S2-C5-C6 -178°; C6-C7-C8-F9 59° | 0.00 |
| 2 | C1-S2-C5-C6 71°; C6-C7-C8-F9 59° | 0.26 |
| 3 | C1-S2-C5-C6 -148°; C6-C7-C8-F9 -63° | 3.46 |
| 4 | C1-S2-C5-C6 76°; C6-C7-C8-F9 53° | 3.61 |
| 5 | C1-S2-C5-C6 -71°; C6-C7-C8-F9 -64° | 3.62 |

C#CCC(C)(C)C=C:

| conformer | shape | energy above the lowest (kcal/mol) |
| --- | --- | --- |
| 1 | C2-C3-C4-C5 -60°; C3-C4-C7-C8 -119° | 0.00 |
| 2 | C2-C3-C4-C5 -60°; C3-C4-C7-C8 121° | 0.12 |
| 3 | C2-C3-C4-C5 -60°; C3-C4-C7-C8 0° | 0.22 |
| 4 | C2-C3-C4-C5 -60°; C3-C4-C7-C8 -123° | 0.38 |